Calculated positions (Å) and forces (eV/Å, ±0.009), distorted molecules. Atoms in the order of the SMILES, hydrogens last

# COCCOC(=N)C[S@@](C)=O

Energy above the relaxed shape: 1.209 eV

24
positions, forces
C 1.069 0.917 2.156 0.055 -0.009 -0.089
O 1.572 0.607 0.869 -0.049 -0.191 0.120
C 1.516 1.692 -0.025 0.241 0.715 0.467
C 0.125 1.994 -0.544 2.182 2.785 0.417
O -0.183 1.044 -1.424 -5.241 -5.958 0.830
C -1.260 0.070 -0.699 1.314 1.017 -1.049
N -1.725 0.294 0.456 0.999 0.460 -1.326
C -1.576 -1.102 -1.580 0.370 0.431 -0.123
S -1.178 -2.693 -0.785 0.079 0.001 -0.006
C 0.549 -2.355 -0.445 -0.002 -0.041 0.009
O -1.887 -2.709 0.517 -0.026 0.083 0.041
H 1.268 0.055 2.786 -0.003 -0.007 0.014
H -0.007 1.097 2.131 0.012 0.027 0.023
H 1.585 1.790 2.567 -0.020 -0.001 0.003
H 2.159 1.427 -0.864 -0.082 0.019 -0.007
H 1.915 2.599 0.446 0.144 -0.032 0.107
H -0.574 2.221 0.256 -0.279 -0.303 -0.096
H 0.176 2.833 -1.235 0.351 1.051 0.673
H -2.336 -0.470 0.732 -0.053 -0.135 0.018
H -1.034 -1.056 -2.523 0.003 0.000 -0.022
H -2.645 -1.164 -1.776 0.004 0.062 0.009
H 0.925 -3.227 0.084 -0.007 0.000 -0.004
H 0.653 -1.461 0.167 0.016 0.017 -0.007
H 1.076 -2.241 -1.392 -0.006 0.011 0.002

Bond to hydrogen, length, relaxed length, force on H away from its neighbour:
C1–H12 1.086 1.086 0.013
C1–H13 1.091 1.091 -0.008
C1–H14 1.094 1.094 -0.009
C3–H15 1.090 1.090 -0.048
C3–H16 1.097 1.097 0.072
C4–H17 1.086 1.086 0.046
C4–H18 1.088 1.088 0.399
N7–H19 1.016 1.016 0.138
C8–H20 1.089 1.089 0.021
C8–H21 1.089 1.089 -0.009
C10–H22 1.087 1.087 -0.004
C10–H23 1.088 1.088 0.012
C10–H24 1.090 1.090 -0.003

# CCCOCCN

Energy above the relaxed shape: 7.475 eV

20
positions, forces
C 0.635 1.044 -2.561 -0.127 0.825 -1.336
C -0.426 0.011 -2.277 2.063 -2.028 7.075
C -1.124 0.044 -0.717 1.401 3.868 -4.960
O -0.159 -0.182 0.181 4.080 -1.025 -2.575
C -0.474 -0.063 1.442 -4.124 6.094 2.044
C 0.709 -0.202 2.371 -14.186 -8.920 8.677
N 0.866 -1.558 2.461 3.929 -2.880 -5.416
H 1.355 0.893 -1.785 0.974 0.207 0.133
H 1.113 0.768 -3.647 -1.077 1.250 2.672
H 0.248 2.192 -2.411 0.803 -2.915 -0.884
H -1.127 -0.049 -2.924 -5.075 0.325 -4.300
H -0.193 -1.078 -2.159 1.394 0.873 -0.745
H -1.868 -0.601 -0.559 -2.994 -3.227 -0.140
H -1.680 1.012 -0.741 0.956 0.263 1.102
H -0.820 1.331 1.391 0.558 -3.184 1.134
H -1.474 -0.536 1.568 0.809 -0.138 1.106
H 1.152 0.493 2.174 11.195 12.587 -4.267
H 0.333 0.172 3.596 0.499 -0.742 -3.310
H 1.237 -1.593 1.295 -1.160 -1.446 3.757
H 1.719 -1.864 2.923 0.083 0.210 0.232

Bond to hydrogen, length, relaxed length, force on H away from its neighbour:
C1–H8 1.069 1.087 0.723
C1–H9 1.218 1.089 -3.088
C1–H10 1.221 1.091 -3.105
C2–H11 0.956 1.092 6.612
C2–H12 1.120 1.091 -0.637
C3–H13 0.997 1.096 4.299
C3–H14 1.117 1.099 -0.272
C5–H15 1.437 1.097 -3.263
C5–H16 1.113 1.095 -0.543
C6–H17 0.847 1.096 17.168
C6–H18 1.335 1.091 -3.386
N7–H19 1.224 1.012 -3.889
N7–H20 1.017 1.011 0.112